## Calculated bond dissociation enthalpies (isolated molecules, 298.15 K, ±2 kJ/mol)

### CCc1ccc(C(=O)O)c(C=O)c1

bond: radicals formed | bond dissociation enthalpy (kJ/mol)
C-H: CCc1[c]c(C=O)c(C(=O)O)cc1 + [H] | 480.6
C-H: CCc1c[c]c(C(=O)O)c(C=O)c1 + [H] | 475.2
C-H: CCc1[c]cc(C(=O)O)c(C=O)c1 + [H] | 472.9
O-H: CCc1ccc(C([O])=O)c(C=O)c1 + [H] | 455.3
C-O: CCc1ccc([C]=O)c(C=O)c1 + [OH] | 449.1
C-C: CCc1cc[c]c(C=O)c1 + O=[C]O | 433.5
C-C: [CH2]C + O=Cc1c[c]ccc1C(=O)O | 432.0
C-H: [CH2]Cc1ccc(C(=O)O)c(C=O)c1 + [H] | 426.8
C-C: CCc1c[c]c(C(=O)O)cc1 + [CH]=O | 400.0
C-H: CCc1ccc(C(=O)O)c([C]=O)c1 + [H] | 375.4
C-H: C[CH]c1ccc(C(=O)O)c(C=O)c1 + [H] | 364.1
C-C: [CH3] + [CH2]c1ccc(C(=O)O)c(C=O)c1 | 324.5

### CCc1ccc(C(=O)OC)cc1S

C-H: CCc1c[c]c(C(=O)OC)cc1S + [H] | 477.6
C-H: CCc1ccc(C(=O)OC)[c]c1S + [H] | 474.7
C-H: CCc1[c]cc(C(=O)OC)cc1S + [H] | 471.6
C-C: CCc1cc[c]cc1S + CO[C]=O | 452.9
C-C: [CH2]C + COC(=O)c1cc[c]c(S)c1 | 434.8
C-H: [CH2]Cc1ccc(C(=O)OC)cc1S + [H] | 425.4
C-O: CCc1ccc([C]=O)cc1S + C[O] | 420.7
C-H: [CH2]OC(=O)c1ccc(CC)c(S)c1 + [H] | 414.8
C-S: CCc1[c]cc(C(=O)OC)cc1 + [SH] | 369.1
C-O: CCc1ccc(C([O])=O)cc1S + [CH3] | 366.7
C-H: C[CH]c1ccc(C(=O)OC)cc1S + [H] | 363.1
S-H: CCc1ccc(C(=O)OC)cc1[S] + [H] | 338.3
C-C: [CH3] + [CH2]c1ccc(C(=O)OC)cc1S | 321.9

### CCc1ccc(NC(C)=O)c(O)c1

C-O: CCc1c[c]c(NC(C)=O)cc1 + [OH] | 481.8
C-H: CCc1[c]c(O)c(NC(C)=O)cc1 + [H] | 479.9
C-N: CCc1cc[c]c(O)c1 + CC([NH])=O | 476.3
C-H: CCc1[c]cc(NC(C)=O)c(O)c1 + [H] | 475.8
C-H: CCc1c[c]c(NC(C)=O)c(O)c1 + [H] | 471.0
C-C: [CH2]C + CC(=O)Nc1cc[c]cc1O | 429.4
C-H: [CH2]Cc1ccc(NC(C)=O)c(O)c1 + [H] | 425.6
C-H: [CH2]C(=O)Nc1ccc(CC)cc1O + [H] | 419.9
N-H: CCc1ccc([N]C(C)=O)c(O)c1 + [H] | 387.6
C-C: CCc1ccc(N[C]=O)c(O)c1 + [CH3] | 378.9
C-H: C[CH]c1ccc(NC(C)=O)c(O)c1 + [H] | 364.6
O-H: CCc1ccc(NC(C)=O)c([O])c1 + [H] | 341.8
C-N: CCc1ccc([NH])c(O)c1 + C[C]=O | 327.7
C-C: [CH3] + [CH2]c1ccc(NC(C)=O)c(O)c1 | 324.2

### CCc1ccc(S(C)(=O)=O)cc1C(N)=O

C-H: CCc1c[c]c(S(C)(=O)=O)cc1C(N)=O + [H] | 478.8
C-H: CCc1[c]cc(S(C)(=O)=O)cc1C(N)=O + [H] | 473.3
C-H: CCc1ccc(S(C)(=O)=O)[c]c1C(N)=O + [H] | 472.7
N-H: CCc1ccc(S(C)(=O)=O)cc1C([NH])=O + [H] | 468.5
C-H: [CH2]S(=O)(=O)c1ccc(CC)c(C(N)=O)c1 + [H] | 436.4
C-H: [CH2]Cc1ccc(S(C)(=O)=O)cc1C(N)=O + [H] | 427.0
C-C: [CH2]C + CS(=O)(=O)c1cc[c]c(C(N)=O)c1 | 424.5
C-C: CCc1[c]cc(S(C)(=O)=O)cc1 + N[C]=O | 417.8
C-N: CCc1ccc(S(C)(=O)=O)cc1[C]=O + [NH2] | 413.2
C-H: C[CH]c1ccc(S(C)(=O)=O)cc1C(N)=O + [H] | 367.6
C-S: CCc1cc[c]cc1C(N)=O + C[S](=O)=O | 351.4
C-C: [CH3] + [CH2]c1ccc(S(C)(=O)=O)cc1C(N)=O | 327.4
C-S: CCc1ccc([S](=O)=O)cc1C(N)=O + [CH3] | 301.7